Reaction thermochemistry, calculated (isolated molecules, 298.15 K, ±0.6 kcal/mol):

reaction	type	heat of reaction (kcal/mol)	ΔG (kcal/mol)
FC1CN=NN1 + ClCl ⇌ FC1(Cl)CN=NN1 + Cl	chlorination of a saturated carbon	-26.6	-26.0
FC1CN=NN1 + ClCl ⇌ FC1NN=NC1Cl + Cl	chlorination of a saturated carbon	-25.1	-24.7
C=CCC(C=O)C(N)=O + O ⇌ C=CCC(C=O)C(=O)O + N	hydrolysis of the C(=O)-N bond	3.3	2.8
C=CCC(C=O)C(N)=O + C ⇌ C=CCC(C)C=O + NC=O	exchange of groups with methane	8.6	5.5
C=CCC(C=O)C(N)=O + OO ⇌ C=CCC(C(N)=O)C(=O)O + O	oxidation of the C(=O)-H group with hydrogen peroxide	-87.4	-85.6
C=CCC(C=O)C(N)=O + C=CC=C ⇌ NC(=O)C(C=O)CC1CC=CCC1	Diels-Alder reaction with 1,3-butadiene	-39.0	-24.3
NC(=O)N1C=CC=CC1 + Cl ⇌ NC(=O)N1CC=CC(Cl)C1	addition of hydrogen chloride to the C=C bond	-7.2	3.7
NC(=O)N1C=CC=CC1 + BrBr ⇌ NC(=O)N1C=CC(Br)C(Br)C1	addition of bromine to the C=C bond	-28.2	-16.4
NC(=O)N1C=CC=CC1 + O ⇌ NC(=O)N1C=CCC(O)C1	addition of water to the C=C bond	-8.5	2.9
NC(=O)N1C=CC=CC1 + O ⇌ N + O=C(O)N1C=CC=CC1	hydrolysis of the C(=O)-N bond	0.1	-0.1